Computed isomers (isolated molecules, 298.15 K, ±0.5 kcal/mol)

C7H11NOS

| isomer | ΔH relative to the lowest isomer listed (kcal/mol) |
| --- | --- |
| C=C(C)C[C@](O)(C#N)SC | 8.8 |
| C[S@](=O)[C@@H]1CC[C@@H](C#N)C1 | 3.7 |
| C=CCS/C=C\NC(C)=O | 0.0 |

C9H13NO2

| isomer | ΔH relative to the lowest isomer listed (kcal/mol) |
| --- | --- |
| NCCC(O)(O)c1ccccc1 | 4.8 |
| Cc1ccc(C(O)(O)CN)cc1 | 2.4 |
| NC(O)(O)CCc1ccccc1 | 0.0 |